Calculated hydration of the carbonyl group with O by substituent (gas phase, 298.15 K, ±0.7 kcal/mol)

| substituent | molecule | product | reaction enthalpy (kcal/mol) |
| --- | --- | --- | --- |
| cyanomethyl | N#CCC(C=O)COC(F)(F)F | N#CCC(COC(F)(F)F)C(O)O | -8.9 |
| H | O=CCCOC(F)(F)F | OC(O)CCOC(F)(F)F | -8.7 |
| aminomethyl | NCC(C=O)COC(F)(F)F | NCC(COC(F)(F)F)C(O)O | -10.4 |
| cyclobutyl | O=CC(COC(F)(F)F)C1CCC1 | OC(O)C(COC(F)(F)F)C1CCC1 | -9.9 |
| 2-hydroxyethyl | O=CC(CCO)COC(F)(F)F | OCCC(COC(F)(F)F)C(O)O | -9.0 |
| cyano | N#CC(C=O)COC(F)(F)F | N#CC(COC(F)(F)F)C(O)O | -11.4 |
| 4-pyridyl | O=CC(COC(F)(F)F)c1ccncc1 | OC(O)C(COC(F)(F)F)c1ccncc1 | -9.2 |